## Binding of pairs of molecules (computed, isolated molecules, best geometry found, against the relaxed molecules far apart, ±0.4 kJ/mol)

| pair | energy gained on contact (kJ/mol) | closest contact |
| --- | --- | --- |
| Clc1cncs1 with fluoromethane (CF) | 13 | H···F 2.50 Å |
| pyridine (c1ccncc1) with cyclopentane (C1CCCC1) | 14 | H···H 2.56 Å |
| furan (c1ccoc1) with naphthalene (c1ccc2ccccc2c1) | 17 | H···C 2.80 Å |
| C=C[C@@H]1CO1 with methylamine (CN) | 19 | O···H 2.33 Å |
| BCCCl with fluorobenzene (Fc1ccccc1) | 21 | H···C 2.76 Å |
| CC(=O)NC=S with acetonitrile (CC#N) | 26 | H···N 2.49 Å |
| [C-]#[N+]CC(C)=O with ethylene oxide (C1CO1) | 28 | O···H 2.57 Å |
| C#CCCC=O with uracil (O=c1cc[nH]c(=O)[nH]1) | 33 | C···H 2.33 Å |
| C[C@@](N)(Cl)C#N with methanol (CO) | 35 | H···O 2.01 Å |
| CC[C@@H]1CC1=O with acetamide (CC(N)=O) | 37 | O···H 1.99 Å |
| C=CCCN with 2-pyridone (O=c1cccc[nH]1) | 47 | N···H 1.90 Å |
| CCCN with uracil (O=c1cc[nH]c(=O)[nH]1) | 51 | N···H 1.87 Å |

13
Clc1cncs1 and CF, energy gained on contact 13 kJ/mol
Cl -1.015 0.155 -3.665
C -1.293 -0.125 -2.004
C -2.494 -0.211 -1.370
N -2.418 -0.442 -0.019
C -1.177 -0.528 0.359
S -0.003 -0.340 -0.890
H -3.452 -0.112 -1.853
H -0.859 -0.705 1.373
C 2.592 0.512 1.609
F 1.610 -0.463 1.711
H 2.486 1.010 0.649
H 2.460 1.221 2.420
H 3.563 0.030 1.681